Isomers (computed, gas phase, 298.15 K)

C8H13ClO (±0.2 kcal/mol)

| isomer | enthalpy above the lowest of these (kcal/mol) |
| --- | --- |
| CC(C)[C@H](C=O)/C=C/CCl | 0.0 |
| CC(C)[C@H](C=O)/C=C\CCl | 1.1 |

C11H19Cl (±0.5 kcal/mol)

| isomer | enthalpy above the lowest of these (kcal/mol) |
| --- | --- |
| CC(C)(C)[C@H]1CCC=C[C@@H]1CCl | 0.0 |
| C=C[C@H](Cl)C[C@@H](C=C)C(C)(C)C | 17.4 |
| Cl[C@H](CCC1CCC1)C1CCC1 | 26.8 |